**Calculated enthalpies of homolysis (gas phase, 298.15 K, ±2 kJ/mol)**

NC(F)C(=O)NC[N+](=O)[O-]

bond	radicals formed	enthalpy of homolysis (kJ/mol)
C-N	[NH2] (amino radical) + O=C([CH]F)NC[N+](=O)[O-]	368
C-F	N[CH]C(=O)NC[N+](=O)[O-] + [F] (fluorine atom)	410
C-C	N[CH]F + O=[C]NC[N+](=O)[O-]	367
C-N	NC(F)[C]=O + [NH]C[N+](=O)[O-]	407
C-N	[NH]C(=O)C(N)F + [CH2][N+](=O)[O-]	409
N-H	[NH]C(F)C(=O)NC[N+](=O)[O-] + [H] (hydrogen atom)	430
C-H	N[C](F)C(=O)NC[N+](=O)[O-] + [H] (hydrogen atom)	363
N-H	NC(F)C(=O)[N]C[N+](=O)[O-] + [H] (hydrogen atom)	469
C-H	NC(F)C(=O)N[CH][N+](=O)[O-] + [H] (hydrogen atom)	374
C-N	[CH2]NC(=O)C(N)F + O=[N+][O-]	228

NC(F)C(=O)NCc1ccc(C(F)(F)F)cc1

bond	radicals formed	enthalpy of homolysis (kJ/mol)
C-N	[NH2] (amino radical) + O=C([CH]F)NCc1ccc(C(F)(F)F)cc1	370
C-F	N[CH]C(=O)NCc1ccc(C(F)(F)F)cc1 + [F] (fluorine atom)	418
C-C	N[CH]F + O=[C]NCc1ccc(C(F)(F)F)cc1	362
C-N	NC(F)[C]=O + [NH]Cc1ccc(C(F)(F)F)cc1	415
C-N	[NH]C(=O)C(N)F + [CH2]c1ccc(C(F)(F)F)cc1	357
C-C	[CH2]NC(=O)C(N)F + FC(F)(F)c1cc[c]cc1	404
C-C	NC(F)C(=O)NCc1cc[c]cc1 + F[C](F)F	463
C-F	NC(F)C(=O)NCc1ccc([C](F)F)cc1 + [F] (fluorine atom)	499
N-H	[NH]C(F)C(=O)NCc1ccc(C(F)(F)F)cc1 + [H] (hydrogen atom)	428
C-H	N[C](F)C(=O)NCc1ccc(C(F)(F)F)cc1 + [H] (hydrogen atom)	369
N-H	NC(F)C(=O)[N]Cc1ccc(C(F)(F)F)cc1 + [H] (hydrogen atom)	458
C-H	NC(F)C(=O)N[CH]c1ccc(C(F)(F)F)cc1 + [H] (hydrogen atom)	345
C-H	NC(F)C(=O)NCc1[c]cc(C(F)(F)F)cc1 + [H] (hydrogen atom)	476
C-H	NC(F)C(=O)NCc1c[c]c(C(F)(F)F)cc1 + [H] (hydrogen atom)	477